# Reaction thermochemistry, calculated (isolated molecules, 298.15 K, machine-learned potential, ±0.9 kcal/mol)

reaction: type | heat of reaction (kcal/mol)
NC(=O)c1cc(S)oc1Cc1ccccc1 + chlorine, ClCl → NC(=O)c1c(Cc2ccccc2)oc(S)c1Cl + hydrogen chloride, Cl: chlorination of the aromatic ring | -25.4
NC(=O)c1cc(S)oc1Cc1ccccc1 + chlorine, ClCl → NC(=O)c1cc(S)oc1C(Cl)c1ccccc1 + hydrogen chloride, Cl: chlorination of a saturated carbon | -26.2
CC(=O)CNS(=O)(=O)c1ccccc1 + hydrogen, [H][H] → CC(O)CNS(=O)(=O)c1ccccc1: hydrogenation of the C=O bond | -14.6
CC(=O)CNS(=O)(=O)c1ccccc1 + hydrogen cyanide, C#N → CC(O)(C#N)CNS(=O)(=O)c1ccccc1: addition of hydrogen cyanide to the carbonyl group | -11.3
SCCCCCCc1ccccc1 + chlorine, ClCl → SCC(Cl)CCCCc1ccccc1 + hydrogen chloride, Cl: chlorination of a saturated carbon | -31.7
SCCCCCCc1ccccc1 + nitric acid, O[N+](=O)[O-] → O=[N+]([O-])c1cccc(CCCCCCS)c1 + water, O: nitration of the aromatic ring with nitric acid | -30.8